Calculated proton affinities (isolated molecules, 298.15 K, ±0.02 eV):

**CC(=O)Oc1ccc(-c2ccccc2)nn1**

ion formed: atom, proton affinity (eV)
- CC(=O)Oc1ccc(-c2ccccc2)n[nH+]1: N, 9.868
- CC(=O)Oc1ccc(-c2ccccc2)[nH+]n1: N, 9.862

**CC(=O)Oc1ccc(Br)nn1**

- CC(=O)Oc1ccc(Br)n[nH+]1: N, 9.496
- CC(=O)Oc1ccc(Br)[nH+]n1: N, 9.366

**CC(=O)Oc1ccc(C#N)nn1**

- CC(=O)Oc1ccc(C#N)n[nH+]1: N, 9.174
- CC(=O)Oc1ccc(C#N)[nH+]n1: N, 8.966
- CC(=O)Oc1ccc(C#[NH+])nn1: N, 8.131